Computed vibrations (gas phase, harmonic)

COC(=O)[C@@H]1C[C@H]2C[C@@H]3CO[C@H](C)O[C@H]3C[C@H]21, C13H20O4

Vibrational wavenumbers, cm⁻¹: 31, 53, 66, 99, 108, 156, 160, 195, 212, 231, 239, 281, 287, 333, 342, 356, 395, 421, 446, 454, 487, 532, 536, 649, 688, 690, 729, 768, 786, 824, 849, 859, 895, 924, 935, 962, 972, 987, 1004, 1028, 1052, 1059, 1063, 1097, 1101, 1115, 1128, 1130, 1154, 1170, 1175, 1186, 1195, 1207, 1213, 1227, 1241, 1245, 1253, 1273, 1278, 1298, 1312, 1321, 1345, 1359, 1372, 1388, 1389, 1396, 1404, 1405, 1412, 1420, 1424, 1479, 1482, 1487, 1495, 1496, 1503, 1504, 1509, 1522, 1785, 2964, 2997, 3009, 3032, 3040, 3057, 3058, 3060, 3064, 3073, 3083, 3096, 3102, 3102, 3104, 3139, 3141, 3145, 3146, 3179
Zero-point energy: 847 kJ/mol
Entropy at 298.15 K (vibrations below 60 cm^-1 counted as 60): 522.3 J/(mol K)
Rotational constants (GHz): 1.305, 0.216, 0.199

COC(=O)[C@@H]1C[C@@H]2CC[C@@]23CCCC[C@@H]3N1, C13H21NO2

Vibrational wavenumbers, cm⁻¹: 35, 68, 113, 137, 147, 157, 173, 227, 247, 252, 287, 309, 324, 368, 379, 422, 460, 462, 483, 513, 533, 607, 644, 674, 725, 787, 813, 832, 836, 857, 876, 899, 924, 936, 937, 945, 975, 982, 994, 1006, 1044, 1062, 1080, 1101, 1125, 1134, 1160, 1167, 1174, 1186, 1188, 1206, 1211, 1220, 1234, 1252, 1258, 1267, 1271, 1275, 1292, 1312, 1331, 1344, 1354, 1365, 1370, 1372, 1378, 1389, 1407, 1421, 1475, 1480, 1484, 1488, 1492, 1494, 1496, 1497, 1506, 1508, 1511, 1790, 2870, 2892, 3013, 3021, 3027, 3032, 3044, 3047, 3064, 3066, 3067, 3071, 3072, 3076, 3084, 3110, 3115, 3130, 3149, 3180, 3524
Zero-point energy: 868 kJ/mol
Entropy at 298.15 K (vibrations below 60 cm^-1 counted as 60): 493.2 J/(mol K)
Rotational constants (GHz): 1.122, 0.322, 0.271

COC(=O)[C@@H]1C[C@H]2CC[C@@]23CCCC[C@@H]3N1, C13H21NO2

Vibrational wavenumbers, cm⁻¹: 43, 58, 92, 129, 151, 169, 184, 237, 253, 267, 287, 301, 318, 369, 394, 439, 463, 476, 485, 554, 567, 609, 654, 696, 713, 771, 810, 824, 828, 834, 857, 874, 890, 922, 934, 950, 956, 970, 992, 1020, 1036, 1072, 1084, 1098, 1112, 1120, 1134, 1155, 1167, 1186, 1186, 1194, 1211, 1213, 1228, 1236, 1255, 1257, 1267, 1271, 1289, 1300, 1336, 1341, 1349, 1359, 1365, 1374, 1380, 1391, 1449, 1480, 1486, 1491, 1494, 1497, 1499, 1501, 1506, 1509, 1510, 1519, 1526, 1788, 2968, 2982, 3023, 3024, 3030, 3034, 3050, 3060, 3066, 3071, 3074, 3076, 3080, 3083, 3091, 3099, 3123, 3138, 3148, 3180, 3516
Zero-point energy: 870 kJ/mol
Entropy at 298.15 K (vibrations below 60 cm^-1 counted as 60): 493.2 J/(mol K)
Rotational constants (GHz): 1.119, 0.323, 0.289